**Tautomers, computed (isolated molecules, 298.15 K, machine-learned potential, ±0.5 kcal/mol)**

tautomer A            tautomer B        ΔH (A to B) (kcal/mol)  ΔG (A to B) (kcal/mol)  B at equilibrium (%)
N=c1ncc(C2CC2)c[nH]1  Nc1ncc(C2CC2)cn1  -17.3                   -16.9                   >99